# Tautomeric equilibria (computed, isolated molecules, 298.15 K, ±2 kJ/mol)

tautomer A: tautomer B, ΔH (A to B) (kJ/mol), ΔG (A to B) (kJ/mol)
- CC(O)=NC(C)OO: CC(=O)NC(C)OO, -56, -55
- C=C(O)NC(C)OO: CC(=O)NC(C)OO, -103, -103
- N#CCOC(O)=NCC(F)(F)F: N#CCOC(=O)NCC(F)(F)F, -77, -78
- CSc1cccc(C(O)=CS)c1: CSc1cccc(C(=O)CS)c1, -26, -27
- CSc1cccc(C(O)C=S)c1: CSc1cccc(C(=O)CS)c1, -60, -62
- CC(O)=NCC(=O)c1cccc(O)c1: CC(=O)NCC(=O)c1cccc(O)c1, -58, -65
- CC(=O)N=CC(O)=C1C=CCC(O)=C1: CC(=O)NCC(=O)c1cccc(O)c1, -136, -139
- CC(O)=NC=C(O)c1cccc(O)c1: CC(=O)NCC(=O)c1cccc(O)c1, -71, -74
- CC(=O)NC=C(O)C1=CC(=O)CC=C1: CC(=O)NCC(=O)c1cccc(O)c1, -106, -107
- CC(O)=Nc1nccs1: CC(=O)Nc1nccs1, -19, -22
- C=C(O)Nc1nccs1: CC(=O)Nc1nccs1, -96, -98
- CC(=O)N=c1[nH]ccs1: CC(=O)Nc1nccs1, -27, -28
- C=C(O)N=c1[nH]ccs1: CC(=O)Nc1nccs1, -127, -129
- N#CC=C(O)C=C(O)c1ccco1: N#CCC(=O)CC(=O)c1ccco1, -25, -28
- N#CCC(=O)C=C(O)c1ccco1: N#CCC(=O)CC(=O)c1ccco1, 14, 11
- N#CC=C(O)CC(=O)c1ccco1: N#CCC(=O)CC(=O)c1ccco1, -19, -22
- N#CCC(O)=CC(=O)c1ccco1: N#CCC(=O)CC(=O)c1ccco1, 7, 3